A relaxed molecule: calculated positions (bohr); atoms in the order of the SMILES, hydrogens last

O=C(O)/C=C\C[SiH3]:

Bonds of each atom but hydrogen, with their lengths:
O1: C2 2.284
C2: O1 2.284, O3 2.554, C4 2.778
O3: C2 2.554, H8 1.824
C4: C2 2.778, C5 2.537, H9 2.039
C5: C4 2.537, C6 2.808, H10 2.050
C6: C5 2.808, Si7 3.561, H11 2.060, H12 2.054
Si7: C6 3.561, H13 2.788, H14 2.792, H15 2.782

O1: at (-0.419, -0.668, -3.679)
C2: at (-0.956, 1.475, -3.101)
O3: at (-2.216, 3.026, -4.692)
C4: at (-0.394, 2.748, -0.697)
C5: at (0.959, 1.695, 1.173)
C6: at (2.072, -0.882, 1.253)
Si7: at (-0.270, -3.172, 2.650)
H8: at (-2.518, 2.054, -6.205)
H9: at (-1.129, 4.639, -0.491)
H10: at (1.209, 2.833, 2.860)
H11: at (3.756, -0.889, 2.440)
H12: at (2.547, -1.563, -0.626)
H13: at (0.856, -5.720, 2.758)
H14: at (-0.906, -2.358, 5.244)
H15: at (-2.592, -3.216, 1.118)